Computed heats of reaction (isolated molecules, 298.15 K, ±2 to 5 kJ/mol):

reaction: type; heat of reaction (kJ/mol); ΔG (kJ/mol)
NCc1cnc(F)cn1 + ClCl = NCc1ncc(F)nc1Cl + Cl: chlorination of the aromatic ring; -125.8; -123.6
NCc1cnc(F)cn1 + ClCl = NC(Cl)c1cnc(F)cn1 + Cl: chlorination of a saturated carbon; -145.2; -141.4
NCc1cnc(F)cn1 + O[N+](=O)[O-] = NCc1cnc(F)c([N+](=O)[O-])n1 + O: nitration of the aromatic ring with nitric acid; -93.9; -88.8
C1OCC(C2CC2)O1 + ClCl = ClC1CC1C1COCO1 + Cl: chlorination of a saturated carbon; -119.2; -117.3
C1OCC(C2CC2)O1 + ClCl = ClC1(C2COCO2)CC1 + Cl: chlorination of a saturated carbon; -127.2; -123.6
C1OCC(C2CC2)O1 + [H][H] = CC(C)C1COCO1: opening of the three-membered ring with hydrogen; -160.6; -128.0
C1OCC(C2CC2)O1 + [H][H] = CCCC1COCO1: opening of the three-membered ring with hydrogen; -153.2; -122.4
COC(O)(Cl)Cc1ccco1 = COC(Cl)=Cc1ccco1 + O: loss of water; 79.4; 28.6
COC(O)(Cl)Cc1ccco1 + O[N+](=O)[O-] = COC(O)(Cl)Cc1ccc([N+](=O)[O-])o1 + O: nitration of the aromatic ring with nitric acid; -99.7; -93.6
COC(O)(Cl)Cc1ccco1 + ClCl = COC(O)(Cl)Cc1ccc(Cl)o1 + Cl: chlorination of the aromatic ring; -110.0; -107.8
COC(O)(Cl)Cc1ccco1 + ClCl = COC(O)(Cl)C(Cl)c1ccco1 + Cl: chlorination of a saturated carbon; -98.4; -96.3
NCC1COC(F)C1 + ClCl = NCC1CC(F)OC1Cl + Cl: chlorination of a saturated carbon; -138.8; -134.4
NCC1COC(F)C1 + C = CC1COC(F)C1 + CN: exchange of groups with methane; 19.6; 12.1
NCC1COC(F)C1 + ClCl = NCC1COC(F)C1Cl + Cl: chlorination of a saturated carbon; -115.0; -112.3
N#CCc1cccc(N[N+](=O)[O-])c1 + O[N+](=O)[O-] = N#CCc1ccc([N+](=O)[O-])c(N[N+](=O)[O-])c1 + O: nitration of the aromatic ring with nitric acid; -113.2; -105.9
N#CCc1cccc(N[N+](=O)[O-])c1 + ClCl = N#CC(Cl)c1cccc(N[N+](=O)[O-])c1 + Cl: chlorination of a saturated carbon; -94.0; -91.1
N#CCc1cccc(N[N+](=O)[O-])c1 + C = C#N + CCc1cccc(N[N+](=O)[O-])c1: exchange of groups with methane; 32.5; 30.1
N#CCc1cccc(N[N+](=O)[O-])c1 + ClCl = N#CCc1cc(Cl)cc(N[N+](=O)[O-])c1 + Cl: chlorination of the aromatic ring; -117.4; -115.3
CCc1cc(C(N)=NO)cc(C(=O)Nc2nnco2)c1C#N + ClCl = CCc1cc(C(N)=NO)c(Cl)c(C(=O)Nc2nnco2)c1C#N + Cl: chlorination of the aromatic ring; -94.0; -93.9
CCc1cc(C(N)=NO)cc(C(=O)Nc2nnco2)c1C#N + O[N+](=O)[O-] = CCc1cc(C(N)=NO)cc(C(=O)Nc2nnc([N+](=O)[O-])o2)c1C#N + O: nitration of the aromatic ring with nitric acid; -65.8; -58.0
CCc1cc(C(N)=NO)cc(C(=O)Nc2nnco2)c1C#N + O[N+](=O)[O-] = CCc1c(C#N)c(C(=O)Nc2nnco2)cc(C(N)=NO)c1[N+](=O)[O-] + O: nitration of the aromatic ring with nitric acid; -90.4; -83.1
CCc1cc(C(N)=NO)cc(C(=O)Nc2nnco2)c1C#N + O = CCc1cc(C(N)=NO)cc(C(=O)O)c1C#N + Nc1nnco1: hydrolysis of the C(=O)-N bond; -9.3; -17.8
C=C(NC(C)=O)C1CC1 + ClCl = C=C(NC(C)=O)C1(Cl)CC1 + Cl: chlorination of a saturated carbon; -121.7; -117.8
C=C(NC(C)=O)C1CC1 + BrBr = CC(=O)NC(Br)(CBr)C1CC1: addition of bromine to the C=C bond; -104.5; -54.8
C=C(NC(C)=O)C1CC1 + C=CC=C = CC(=O)NC1(C2CC2)CC=CCC1: Diels-Alder reaction with 1,3-butadiene; -155.6; -91.0
C=C(NC(C)=O)C1CC1 + O = C=C(N)C1CC1 + CC(=O)O: hydrolysis of the C(=O)-N bond; 8.1; 2.6